Conformers, calculated (isolated molecules, atoms numbered as in the SMILES, hydrogens last, from a machine-learned potential, ±0.4 kJ/mol)

O=C(CCCO)C(=O)CC1CC1:

conformer,shape,relative energy (kJ/mol)
1,O1-C2-C3-C4 -93°; C2-C3-C4-C5 -61°; C3-C4-C5-O6 70°; C4-C5-O6-H19 -160°; O1-C2-C7-O8 -160°,0.00
2,O1-C2-C3-C4 125°; C2-C3-C4-C5 -56°; C3-C4-C5-O6 68°; C4-C5-O6-H19 -164°; O1-C2-C7-O8 155°,2.61
3,O1-C2-C3-C4 -13°; C2-C3-C4-C5 -81°; C3-C4-C5-O6 51°; C4-C5-O6-H19 49°; O1-C2-C7-O8 -173°,3.80
4,O1-C2-C3-C4 126°; C2-C3-C4-C5 -49°; C3-C4-C5-O6 67°; C4-C5-O6-H19 69°; O1-C2-C7-O8 163°,4.73
5,O1-C2-C3-C4 -87°; C2-C3-C4-C5 51°; C3-C4-C5-O6 50°; C4-C5-O6-H19 -78°; O1-C2-C7-O8 171°; hydrogen bond O6-H···O1 2.23 Å,6.05

FC(F)(F)OC1=C[C@H]1Cc1ccccc1:

conformer,shape,relative energy (kJ/mol)
1,F1-C2-O5-C6 179°; C2-O5-C6-C7 -5°; C7-C8-C9-C10 30°; C8-C9-C10-C11 -90°,0.00
2,F1-C2-O5-C6 -179°; C2-O5-C6-C7 2°; C7-C8-C9-C10 153°; C8-C9-C10-C11 -69°,2.38
3,F1-C2-O5-C6 -180°; C2-O5-C6-C7 1°; C7-C8-C9-C10 152°; C8-C9-C10-C11 -76°,2.40
4,F1-C2-O5-C6 -61°; C2-O5-C6-C7 1°; C7-C8-C9-C10 148°; C8-C9-C10-C11 -79°,2.58
5,F1-C2-O5-C6 59°; C2-O5-C6-C7 -2°; C7-C8-C9-C10 -84°; C8-C9-C10-C11 -88°,2.62